**Reaction enthalpies from bond strengths (calculated, gas phase, 298.15 K, bond dissociation enthalpies in kJ/mol, ±3 kJ/mol)**

NC(Oc1ccccc1)c1cc(C(F)(F)F)ccn1 + [H][H] -> NCc1cc(C(F)(F)F)ccn1 + Oc1ccccc1; broken C-O in NC(Oc1ccccc1)c1cc(C(F)(F)F)ccn1 219, H-H in [H][H] 435; formed C-H in NCc1cc(C(F)(F)F)ccn1 334, O-H in Oc1ccccc1 367; ΔH 654 - 701 = -47 kJ/mol